Calculated bonds broken and formed (isolated molecules, 298.15 K, bond dissociation enthalpies in kJ/mol, ±3 kJ/mol):

COC1(N)CCC(OC(F)(F)F)CC1 + chlorine (ClCl) -> hydrogen chloride (Cl) + COC1(N)CCC(OC(F)(F)F)C(Cl)C1; broken H-C in COC1(N)CCC(OC(F)(F)F)CC1 421, Cl-Cl in chlorine (ClCl) 242; formed H-Cl in hydrogen chloride (Cl) 431, C-Cl in COC1(N)CCC(OC(F)(F)F)C(Cl)C1 357; ΔH 663 - 788 = -125 kJ/mol